Calculated conformers (isolated molecules, atoms numbered as in the SMILES, hydrogens last, ±0.1 kcal/mol)

COC[C@@H](O)[C@@H](O)[C@@H]1CO1

| conformer | shape | ΔE (kcal/mol) |
| --- | --- | --- |
| 1 | C1-O2-C3-C4 -177°; O2-C3-C4-O5 57°; C3-C4-O5-H17 -44°; C3-C4-C6-O7 61°; C4-C6-O7-H19 161°; hydrogen bond O5-H···O2 2.22 Å; hydrogen bond O7-H···O10 2.15 Å | 0.00 |
| 2 | C1-O2-C3-C4 178°; O2-C3-C4-O5 -54°; C3-C4-O5-H17 39°; C3-C4-C6-O7 59°; C4-C6-O7-H19 162°; hydrogen bond O5-H···O2 2.17 Å; hydrogen bond O7-H···O10 2.17 Å | 0.13 |
| 3 | C1-O2-C3-C4 -176°; O2-C3-C4-O5 -175°; C3-C4-O5-H17 171°; C3-C4-C6-O7 -171°; C4-C6-O7-H19 160°; hydrogen bond O5-H···O7 2.18 Å; hydrogen bond O7-H···O10 2.12 Å | 1.08 |
| 4 | C1-O2-C3-C4 179°; O2-C3-C4-O5 173°; C3-C4-O5-H17 155°; C3-C4-C6-O7 61°; C4-C6-O7-H19 -32°; hydrogen bond O5-H···O10 1.96 Å; hydrogen bond O7-H···O2 1.87 Å | 1.25 |
| 5 | C1-O2-C3-C4 -175°; O2-C3-C4-O5 53°; C3-C4-O5-H17 -42°; C3-C4-C6-O7 -65°; C4-C6-O7-H19 -45°; hydrogen bond O5-H···O2 2.15 Å; hydrogen bond O7-H···O5 2.17 Å | 1.31 |

COC[C@@H](O)[C@@H](O)[C@H]1CO1

| conformer | shape | ΔE (kcal/mol) |
| --- | --- | --- |
| 1 | C1-O2-C3-C4 -174°; O2-C3-C4-O5 -67°; C3-C4-O5-H17 80°; C3-C4-C6-O7 -70°; C4-C6-O7-H19 55°; hydrogen bond O5-H···O7 2.29 Å; hydrogen bond O7-H···O2 1.93 Å | 0.00 |
| 2 | C1-O2-C3-C4 179°; O2-C3-C4-O5 -54°; C3-C4-O5-H17 38°; C3-C4-C6-O7 57°; C4-C6-O7-H19 86°; hydrogen bond O5-H···O2 2.16 Å; hydrogen bond O7-H···O10 2.10 Å | 0.52 |
| 3 | C1-O2-C3-C4 -175°; O2-C3-C4-O5 52°; C3-C4-O5-H17 -39°; C3-C4-C6-O7 -65°; C4-C6-O7-H19 -42°; hydrogen bond O5-H···O2 2.11 Å; hydrogen bond O7-H···O5 2.17 Å | 1.19 |
| 4 | C1-O2-C3-C4 -179°; O2-C3-C4-O5 55°; C3-C4-O5-H17 -44°; C3-C4-C6-O7 59°; C4-C6-O7-H19 173°; hydrogen bond O5-H···O2 2.19 Å | 1.50 |
| 5 | C1-O2-C3-C4 169°; O2-C3-C4-O5 -56°; C3-C4-O5-H17 61°; C3-C4-C6-O7 178°; C4-C6-O7-H19 45°; hydrogen bond O7-H···O5 2.20 Å | 2.29 |

COC[C@@H](O)[C@H](O)[C@H]1CO1

| conformer | shape | ΔE (kcal/mol) |
| --- | --- | --- |
| 1 | C1-O2-C3-C4 -177°; O2-C3-C4-O5 56°; C3-C4-O5-H17 -48°; C3-C4-C6-O7 -176°; C4-C6-O7-H19 43°; hydrogen bond O5-H···O2 2.23 Å; hydrogen bond O7-H···O5 2.16 Å | 0.00 |
| 2 | C1-O2-C3-C4 -180°; O2-C3-C4-O5 -53°; C3-C4-O5-H17 39°; C3-C4-C6-O7 -172°; C4-C6-O7-H19 39°; hydrogen bond O5-H···O2 2.15 Å; hydrogen bond O7-H···O5 2.14 Å | 0.05 |
| 3 | C1-O2-C3-C4 176°; O2-C3-C4-O5 -73°; C3-C4-O5-H17 85°; C3-C4-C6-O7 -76°; C4-C6-O7-H19 58°; hydrogen bond O5-H···O7 2.20 Å; hydrogen bond O7-H···O2 1.95 Å | 0.06 |
| 4 | C1-O2-C3-C4 -175°; O2-C3-C4-O5 53°; C3-C4-O5-H17 -41°; C3-C4-C6-O7 -68°; C4-C6-O7-H19 -41°; hydrogen bond O5-H···O2 2.16 Å; hydrogen bond O7-H···O5 2.14 Å | 0.17 |
| 5 | C1-O2-C3-C4 -178°; O2-C3-C4-O5 59°; C3-C4-O5-H17 -48°; C3-C4-C6-O7 61°; C4-C6-O7-H19 -171°; hydrogen bond O5-H···O2 2.25 Å; hydrogen bond O7-H···O10 2.24 Å | 0.60 |

C=CC[SiH2]CS(C)(=O)=O

| conformer | shape | ΔE (kcal/mol) |
| --- | --- | --- |
| 1 | C1-C2-C3-Si4 -99°; C2-C3-Si4-C5 61°; C3-Si4-C5-S6 68°; Si4-C5-S6-C7 180° | 0.00 |
| 2 | C1-C2-C3-Si4 98°; C2-C3-Si4-C5 52°; C3-Si4-C5-S6 55°; Si4-C5-S6-C7 173° | 0.34 |
| 3 | C1-C2-C3-Si4 99°; C2-C3-Si4-C5 -58°; C3-Si4-C5-S6 -71°; Si4-C5-S6-C7 -74° | 0.50 |
| 4 | C1-C2-C3-Si4 97°; C2-C3-Si4-C5 47°; C3-Si4-C5-S6 62°; Si4-C5-S6-C7 69° | 1.15 |
| 5 | C1-C2-C3-Si4 102°; C2-C3-Si4-C5 171°; C3-Si4-C5-S6 42°; Si4-C5-S6-C7 168° | 1.22 |

C/N=C(/Cc1cccs1)c1ccc(OC)cc1

| conformer | shape | ΔE (kcal/mol) |
| --- | --- | --- |
| 1 | N2-C3-C4-C5 116°; C3-C4-C5-C6 110°; N2-C3-C10-C11 118°; C12-C13-O14-C15 -180° | 0.00 |
| 2 | N2-C3-C4-C5 116°; C3-C4-C5-C6 110°; N2-C3-C10-C11 -107°; C12-C13-O14-C15 0° | 0.11 |
| 3 | N2-C3-C4-C5 113°; C3-C4-C5-C6 108°; N2-C3-C10-C11 -65°; C12-C13-O14-C15 -179° | 0.11 |
| 4 | N2-C3-C4-C5 -113°; C3-C4-C5-C6 72°; N2-C3-C10-C11 64°; C12-C13-O14-C15 179° | 0.34 |

C/N=C(\Cc1cccs1)c1ccc(OC)cc1

| conformer | shape | ΔE (kcal/mol) |
| --- | --- | --- |
| 1 | N2-C3-C4-C5 -93°; C3-C4-C5-C6 16°; N2-C3-C10-C11 166°; C12-C13-O14-C15 -1° | 0.00 |
| 2 | N2-C3-C4-C5 95°; C3-C4-C5-C6 -20°; N2-C3-C10-C11 -166°; C12-C13-O14-C15 0° | 0.01 |
| 3 | N2-C3-C4-C5 95°; C3-C4-C5-C6 -19°; N2-C3-C10-C11 13°; C12-C13-O14-C15 0° | 0.14 |
| 4 | N2-C3-C4-C5 90°; C3-C4-C5-C6 -12°; N2-C3-C10-C11 16°; C12-C13-O14-C15 0° | 0.14 |
| 5 | N2-C3-C4-C5 101°; C3-C4-C5-C6 147°; N2-C3-C10-C11 -172°; C12-C13-O14-C15 179° | 0.88 |